Calculated reaction enthalpies from bond strengths (isolated molecules, 298.15 K, bond dissociation enthalpies in kcal/mol, machine-learned potential, ±0.5 kcal/mol)

CSc1cc([N+](=O)[O-])no1 + ClCl -> Cl + CSc1onc([N+](=O)[O-])c1Cl; broken H-C in CSc1cc([N+](=O)[O-])no1 123.7, Cl-Cl in ClCl 57.8; formed H-Cl in Cl 103.0, C-Cl in CSc1onc([N+](=O)[O-])c1Cl 99.8; ΔH 181.5 - 202.8 = -21.3 kcal/mol

CSc1ccno1 + C -> CSC + c1cnoc1; broken S-C in CSc1ccno1 92.4, C-H in C 104.7; formed S-C in CSC 72.8, C-H in c1cnoc1 118.9; ΔH 197.1 - 191.7 = 5.4 kcal/mol

C[Si](C)(C)c1ccno1 + CCl -> CC[Si](C)(C)c1ccno1 + Cl; broken C-H in C[Si](C)(C)c1ccno1 101.5, C-Cl in CCl 83.6; formed C-C in CC[Si](C)(C)c1ccno1 86.8, H-Cl in Cl 103.0; ΔH 185.1 - 189.8 = -4.7 kcal/mol